**Heats of reaction, computed (isolated molecules, 298.15 K, ±0.03 eV)**

reaction,type,reaction enthalpy (eV),Gibbs energy of reaction (eV)
CCCNCS(C)(=O)=O + ClCl ⇌ CC(Cl)CNCS(C)(=O)=O + Cl,chlorination of a saturated carbon,-1.384,-1.344
CCCNCS(C)(=O)=O + C ⇌ CC + CCNCS(C)(=O)=O,exchange of groups with methane,0.105,0.059
CCCNCS(C)(=O)=O + ClCl ⇌ CCCNC(Cl)S(C)(=O)=O + Cl,chlorination of a saturated carbon,-1.290,-1.264
C#Cc1csc(OC)n1 + [H][H] ⇌ C=Cc1csc(OC)n1,hydrogenation of the C#C bond to C=C,-1.924,-1.532
C#Cc1csc(OC)n1 + ClCl ⇌ C#Cc1csc(OCCl)n1 + Cl,chlorination of a saturated carbon,-1.214,-1.188
C#Cc1csc(OC)n1 + C ⇌ C#C + COc1nc(C)cs1,exchange of groups with methane,0.219,0.211
C#Cc1csc(OC)n1 + ClCl ⇌ C#Cc1nc(OC)sc1Cl + Cl,chlorination of the aromatic ring,-1.059,-1.043
C#Cc1csc(OC)n1 + O[N+](=O)[O-] ⇌ C#Cc1nc(OC)sc1[N+](=O)[O-] + O,nitration of the aromatic ring with nitric acid,-0.998,-0.943
ON=Cc1ccsc1O + ClCl ⇌ ON=Cc1c(Cl)csc1O + Cl,chlorination of the aromatic ring,-1.215,-1.195
ON=Cc1ccsc1O + [H][H] ⇌ ONCc1ccsc1O,hydrogenation of the C=N bond,-0.421,-0.058
ON=Cc1ccsc1O + O[N+](=O)[O-] ⇌ O=[N+]([O-])c1cc(C=NO)c(O)s1 + O,nitration of the aromatic ring with nitric acid,-1.190,-1.128
ON=Cc1ccsc1O + ClCl ⇌ ON=Cc1cc(Cl)sc1O + Cl,chlorination of the aromatic ring,-1.078,-1.064
ON=Cc1ccsc1O + O[N+](=O)[O-] ⇌ O=[N+]([O-])c1csc(O)c1C=NO + O,nitration of the aromatic ring with nitric acid,-1.210,-1.145
ON=Cc1ccsc1O + C ⇌ C=NO + Cc1ccsc1O,exchange of groups with methane,0.653,0.503
OCCn1cc(F)cn1 + ClCl ⇌ OCCn1cc(F)c(Cl)n1 + Cl,chlorination of the aromatic ring,-1.124,-1.105
OCCn1cc(F)cn1 ⇌ C=Cn1cc(F)cn1 + O,loss of water,0.392,-0.111
OCCn1cc(F)cn1 + C ⇌ CCn1cc(F)cn1 + CO,exchange of groups with methane,0.317,0.195
OCCn1cc(F)cn1 + O[N+](=O)[O-] ⇌ O=[N+]([O-])c1nn(CCO)cc1F + O,nitration of the aromatic ring with nitric acid,-0.981,-0.926
OCCn1cc(F)cn1 + ClCl ⇌ OCC(Cl)n1cc(F)cn1 + Cl,chlorination of a saturated carbon,-1.250,-1.230
OCCn1cc(F)cn1 ⇌ O=CCn1cc(F)cn1 + [H][H],loss of hydrogen from the alcohol,0.950,0.524
OCCn1cc(F)cn1 + ClCl ⇌ OC(Cl)Cn1cc(F)cn1 + Cl,chlorination of a saturated carbon,-1.470,-1.435
C=CCOC(C)=N + ClCl ⇌ C=CC(Cl)OC(C)=N + Cl,chlorination of a saturated carbon,-1.318,-1.294
C=CCOC(C)=N + Br ⇌ CC(=N)OCCCBr,addition of hydrogen bromide to the C=C bond,-0.802,-0.328
C=CCOC(C)=N + BrBr ⇌ CC(=N)OCC(Br)CBr,addition of bromine to the C=C bond,-1.299,-0.795
C=CCOC(C)=N + [H][H] ⇌ CCCOC(C)=N,hydrogenation of the C=C bond,-1.368,-0.999
C=CCOC(C)=N + Cl ⇌ CC(=N)OCCCCl,addition of hydrogen chloride to the C=C bond,-0.708,-0.241
C=CCOC(C)=N + ClCl ⇌ C=CCOC(=N)CCl + Cl,chlorination of a saturated carbon,-1.125,-1.101
C=CCOC(C)=N + O ⇌ CC(=N)OCC(C)O,addition of water to the C=C bond,-0.658,-0.141
C=CCOC(C)=N + Cl ⇌ CC(=N)OCC(C)Cl,addition of hydrogen chloride to the C=C bond,-0.792,-0.318
c1cc(C2CC2)cs1 + [H][H] ⇌ CCCc1ccsc1,opening of the three-membered ring with hydrogen,-1.579,-1.241
c1cc(C2CC2)cs1 + O[N+](=O)[O-] ⇌ O=[N+]([O-])c1cc(C2CC2)cs1 + O,nitration of the aromatic ring with nitric acid,-1.192,-1.130
c1cc(C2CC2)cs1 + ClCl ⇌ ClC1(c2ccsc2)CC1 + Cl,chlorination of a saturated carbon,-1.256,-1.223
c1cc(C2CC2)cs1 + ClCl ⇌ ClC1CC1c1ccsc1 + Cl,chlorination of a saturated carbon,-1.234,-1.211
c1cc(C2CC2)cs1 + ClCl ⇌ Clc1cscc1C1CC1 + Cl,chlorination of the aromatic ring,-1.242,-1.219
c1cc(C2CC2)cs1 + O[N+](=O)[O-] ⇌ O=[N+]([O-])c1sccc1C1CC1 + O,nitration of the aromatic ring with nitric acid,-1.176,-1.107
c1cc(C2CC2)cs1 + [H][H] ⇌ CC(C)c1ccsc1,opening of the three-membered ring with hydrogen,-1.626,-1.280
c1cc(C2CC2)cs1 + ClCl ⇌ Clc1sccc1C1CC1 + Cl,chlorination of the aromatic ring,-1.115,-1.095
Nc1nccnn1 + O[N+](=O)[O-] ⇌ Nc1ncc([N+](=O)[O-])nn1 + O,nitration of the aromatic ring with nitric acid,-1.101,-1.070
Nc1nccnn1 + ClCl ⇌ Nc1nncc(Cl)n1 + Cl,chlorination of the aromatic ring,-1.328,-1.310
Nc1nccnn1 + ClCl ⇌ Nc1ncc(Cl)nn1 + Cl,chlorination of the aromatic ring,-1.208,-1.190
Nc1nccnn1 + O[N+](=O)[O-] ⇌ Nc1nncc([N+](=O)[O-])n1 + O,nitration of the aromatic ring with nitric acid,-1.096,-1.050
COC(=O)C(N)O + C ⇌ CC(N)O + COC=O,exchange of groups with methane,0.281,0.198
COC(=O)C(N)O ⇌ COC(=O)C(N)=O + [H][H],loss of hydrogen from the alcohol,0.200,-0.180
COC(=O)C(N)O + ClCl ⇌ COC(=O)C(N)(O)Cl + Cl,chlorination of a saturated carbon,-1.454,-1.421
COC(=O)C(N)O + C ⇌ COC(C)=O + NCO,exchange of groups with methane,0.172,0.052
COC(=O)C(N)O + O ⇌ CO + NC(O)C(=O)O,hydrolysis of the C(=O)-O bond,0.180,0.153
COC(=O)C(N)O + ClCl ⇌ NC(O)C(=O)OCCl + Cl,chlorination of a saturated carbon,-1.188,-1.161